## Bond strengths (computed, gas phase, 298.15 K, some bonds left out, ±0.5 kcal/mol)

### O=C(O)CNC(F)(F)F

| bond | radicals formed | bond dissociation enthalpy (kcal/mol) |
| --- | --- | --- |
| C-H | O=C(O)[CH]NC(F)(F)F + hydrogen atom, [H] | 85.1 |
| C-N | [CH2]C(=O)O + [NH]C(F)(F)F | 86.6 |
| C-C | O=[C]O + [CH2]NC(F)(F)F | 87.5 |
| C-N | [NH]CC(=O)O + F[C](F)F | 99.5 |
| N-H | O=C(O)C[N]C(F)(F)F + hydrogen atom, [H] | 106.1 |
| C-O | O=[C]CNC(F)(F)F + hydroxyl radical, [OH] | 110.4 |
| O-H | [O]C(=O)CNC(F)(F)F + hydrogen atom, [H] | 112.0 |
| C-F | O=C(O)CN[C](F)F + fluorine atom, [F] | 125.4 |

### O=C(O)CNC1CC1

| bond | radicals formed | bond dissociation enthalpy (kcal/mol) |
| --- | --- | --- |
| C-N | [CH2]C(=O)O + [NH]C1CC1 | 75.3 |
| C-H | O=C(O)[CH]NC1CC1 + hydrogen atom, [H] | 79.9 |
| C-C | O=[C]O + [CH2]NC1CC1 | 85.8 |
| N-H | O=C(O)C[N]C1CC1 + hydrogen atom, [H] | 92.1 |
| C-N | [NH]CC(=O)O + [CH]1CC1 | 93.6 |
| C-H | O=C(O)CN[C]1CC1 + hydrogen atom, [H] | 100.2 |
| C-O | O=[C]CNC1CC1 + hydroxyl radical, [OH] | 108.7 |
| C-H | O=C(O)CNC1[CH]C1 + hydrogen atom, [H] | 110.1 |

### O=C(O)CNC1CCC1

| bond | radicals formed | bond dissociation enthalpy (kcal/mol) |
| --- | --- | --- |
| C-N | [CH2]C(=O)O + [NH]C1CCC1 | 79.0 |
| C-H | O=C(O)[CH]NC1CCC1 + hydrogen atom, [H] | 79.6 |
| C-C | O=[C]O + [CH2]NC1CCC1 | 85.2 |
| C-N | [NH]CC(=O)O + [CH]1CCC1 | 86.1 |
| C-H | O=C(O)CN[C]1CCC1 + hydrogen atom, [H] | 93.6 |
| N-H | O=C(O)C[N]C1CCC1 + hydrogen atom, [H] | 94.6 |
| C-H | O=C(O)CNC1C[CH]C1 + hydrogen atom, [H] | 100.6 |
| C-H | O=C(O)CNC1[CH]CC1 + hydrogen atom, [H] | 100.8 |
| C-O | O=[C]CNC1CCC1 + hydroxyl radical, [OH] | 108.8 |

### O=C(O)CNC1CO1

| bond | radicals formed | bond dissociation enthalpy (kcal/mol) |
| --- | --- | --- |
| C-N | [CH2]C(=O)O + [NH]C1CO1 | 78.0 |
| C-H | O=C(O)[CH]NC1CO1 + hydrogen atom, [H] | 81.2 |
| C-C | O=[C]O + [CH2]NC1CO1 | 86.1 |
| C-N | [NH]CC(=O)O + [CH]1CO1 | 93.5 |
| N-H | O=C(O)C[N]C1CO1 + hydrogen atom, [H] | 97.3 |
| C-H | O=C(O)CN[C]1CO1 + hydrogen atom, [H] | 100.8 |
| C-H | O=C(O)CNC1[CH]O1 + hydrogen atom, [H] | 101.7 |
| C-O | O=[C]CNC1CO1 + hydroxyl radical, [OH] | 110.1 |

### O=C(O)CNCC(=O)O

| bond | radicals formed | bond dissociation enthalpy (kcal/mol) |
| --- | --- | --- |
| C-N | [CH2]C(=O)O + [NH]CC(=O)O | 77.8 |
| C-H | O=C(O)[CH]NCC(=O)O + hydrogen atom, [H] | 80.8 |
| C-C | O=[C]O + [CH2]NCC(=O)O | 84.0 |
| N-H | O=C(O)C[N]CC(=O)O + hydrogen atom, [H] | 97.3 |
| C-O | O=[C]CNCC(=O)O + hydroxyl radical, [OH] | 108.0 |

### O=C(O)CNCCO

| bond | radicals formed | bond dissociation enthalpy (kcal/mol) |
| --- | --- | --- |
| C-N | [CH2]C(=O)O + [NH]CCO | 79.4 |
| C-C | [CH2]NCC(=O)O + [CH2]O | 81.7 |
| C-H | O=C(O)[CH]NCCO + hydrogen atom, [H] | 82.2 |
| C-C | O=[C]O + [CH2]NCCO | 85.5 |
| C-N | [NH]CC(=O)O + [CH2]CO | 85.6 |
| C-H | O=C(O)CNC[CH]O + hydrogen atom, [H] | 93.7 |
| C-H | O=C(O)CN[CH]CO + hydrogen atom, [H] | 93.7 |
| C-O | [CH2]CNCC(=O)O + hydroxyl radical, [OH] | 96.4 |
| N-H | O=C(O)C[N]CCO + hydrogen atom, [H] | 97.9 |
| O-H | [O]CCNCC(=O)O + hydrogen atom, [H] | 107.0 |
| C-O | O=[C]CNCCO + hydroxyl radical, [OH] | 109.1 |

### O=C(O)CNCCl

| bond | radicals formed | bond dissociation enthalpy (kcal/mol) |
| --- | --- | --- |
| C-Cl | [CH2]NCC(=O)O + chlorine atom, [Cl] | 81.6 |
| C-N | [CH2]C(=O)O + [NH]CCl | 82.5 |
| C-H | O=C(O)[CH]NCCl + hydrogen atom, [H] | 82.6 |
| C-N | [NH]CC(=O)O + [CH2]Cl | 86.1 |
| C-C | O=[C]O + [CH2]NCCl | 86.4 |
| C-H | O=C(O)CN[CH]Cl + hydrogen atom, [H] | 96.0 |
| N-H | O=C(O)C[N]CCl + hydrogen atom, [H] | 101.3 |
| C-O | O=[C]CNCCl + hydroxyl radical, [OH] | 110.4 |
| O-H | [O]C(=O)CNCCl + hydrogen atom, [H] | 111.9 |

### O=C(O)CNCF

| bond | radicals formed | bond dissociation enthalpy (kcal/mol) |
| --- | --- | --- |
| C-N | [CH2]C(=O)O + [NH]CF | 81.5 |
| C-H | O=C(O)[CH]NCF + hydrogen atom, [H] | 82.1 |
| C-C | O=[C]O + [CH2]NCF | 86.3 |
| C-N | [NH]CC(=O)O + [CH2]F | 91.7 |
| C-H | O=C(O)CN[CH]F + hydrogen atom, [H] | 98.7 |
| N-H | O=C(O)C[N]CF + hydrogen atom, [H] | 101.1 |
| C-O | O=[C]CNCF + hydroxyl radical, [OH] | 109.8 |
| C-F | [CH2]NCC(=O)O + fluorine atom, [F] | 112.0 |